Computed conformers of N#CC[C@@]1(NN)CCc2ccccc2[C@H](Br)[C@H]1Br (isolated molecules, atoms numbered as in the SMILES, hydrogens last, machine-learned potential, ±0.4 kJ/mol)

conformer: shape | energy above the lowest (kJ/mol)
1: C2-C3-C4-N5 80°; C3-C4-N5-N6 -65°; C4-N5-N6-H22 143° | 0.00
2: C2-C3-C4-N5 58°; C3-C4-N5-N6 49°; C4-N5-N6-H22 -98° | 0.93
3: C2-C3-C4-N5 -53°; C3-C4-N5-N6 -67°; C4-N5-N6-H22 -104° | 5.34
4: C2-C3-C4-N5 -49°; C3-C4-N5-N6 -48°; C4-N5-N6-H22 -144° | 12.89
5: C2-C3-C4-N5 -52°; C3-C4-N5-N6 -38°; C4-N5-N6-H22 -97° | 19.91